Electron affinities of radicals (calculated, isolated molecules, 298.15 K, machine-learned potential, ±2 kJ/mol):

radical: anion, electron affinity (kJ/mol)
- C=CCC(C=C)CC(C=C)B([O])O: C=CCC(C=C)CC(C=C)B([O-])O, 302